**Calculated tautomers (isolated molecules, 298.15 K, from a machine-learned potential, ±1.5 kJ/mol)**

tautomer A,tautomer B,ΔH (A to B) (kJ/mol),ΔG (A to B) (kJ/mol),B at equilibrium (%)
C=C1N=C(OC)NO1,COc1noc(C)n1,-118.4,-120.7,>99